Computed reaction thermochemistry (isolated molecules, 298.15 K, ±0.02 to 0.05 eV):

reaction: type; reaction enthalpy (eV); Gibbs energy of reaction (eV)
C=CCOCC=COC + Cl (hydrogen chloride) = C=CCOCCC(Cl)OC: addition of hydrogen chloride to the C=C bond; -0.732; -0.282
C=CCOCC=COC + BrBr (bromine) = C=CCOCC(Br)C(Br)OC: addition of bromine to the C=C bond; -1.218; -0.726
C=CCOCC=COC + O (water) = COC=CCOCCCO: addition of water to the C=C bond; -0.329; 0.138
C=CCOCC=COC + BrBr (bromine) = COC=CCOCC(Br)CBr: addition of bromine to the C=C bond; -1.272; -0.761
C=CCOCC=COC + ClCl (chlorine) = C=CCOC(Cl)C=COC + Cl (hydrogen chloride): chlorination of a saturated carbon; -1.461; -1.435
C=CCOCC=COC + Br (hydrogen bromide) = COC=CCOCC(C)Br: addition of hydrogen bromide to the C=C bond; -0.867; -0.406
C=CCOCC=COC + [H][H] (hydrogen) = CCCOCC=COC: hydrogenation of the C=C bond; -1.343; -0.978
C=CCOCC=COC + C=CC=C (1,3-butadiene) = C=CCOCC1CC=CCC1OC: Diels-Alder reaction with 1,3-butadiene; -1.635; -1.011
O=Cc1ccnc(C(=O)NC2CCCCC2)n1 + ClCl (chlorine) = O=Cc1ccnc(C(=O)NC2CCC(Cl)CC2)n1 + Cl (hydrogen chloride): chlorination of a saturated carbon; -1.381; -1.343
O=Cc1ccnc(C(=O)NC2CCCCC2)n1 + C (methane) = Cc1nccc(C=O)n1 + O=CNC1CCCCC1: exchange of groups with methane; 0.211; 0.054
O=Cc1ccnc(C(=O)NC2CCCCC2)n1 + ClCl (chlorine) = O=Cc1cc(Cl)nc(C(=O)NC2CCCCC2)n1 + Cl (hydrogen chloride): chlorination of the aromatic ring; -1.297; -1.269
O=Cc1ccnc(C(=O)NC2CCCCC2)n1 + O[N+](=O)[O-] (nitric acid) = O=Cc1cc([N+](=O)[O-])nc(C(=O)NC2CCCCC2)n1 + O (water): nitration of the aromatic ring with nitric acid; -1.091; -1.023
O=Cc1ccnc(C(=O)NC2CCCCC2)n1 + O (water) = NC1CCCCC1 (aminocyclohexane) + O=Cc1ccnc(C(=O)O)n1: hydrolysis of the C(=O)-N bond; 0.459; 0.386
O=Cc1ccnc(C(=O)NC2CCCCC2)n1 + ClCl (chlorine) = O=Cc1nc(C(=O)NC2CCCCC2)ncc1Cl + Cl (hydrogen chloride): chlorination of the aromatic ring; -1.024; -1.002
O=Cc1ccnc(C(=O)NC2CCCCC2)n1 + CO (methanol) = COC(O)c1ccnc(C(=O)NC2CCCCC2)n1: addition of methanol to the carbonyl group; -0.572; -0.003
CC(=O)OC1CCCCC1C#N + C (methane) = CC (ethane) + N#CC1CCCCC1OC=O: exchange of groups with methane; 0.456; 0.446
CC(=O)OC1CCCCC1C#N + ClCl (chlorine) = CC(=O)OC1CCCCC1(Cl)C#N + Cl (hydrogen chloride): chlorination of a saturated carbon; -1.111; -1.083
CC(=O)OC1CCCCC1C#N + O (water) = CC(=O)OC1CCCCC1C(N)=O: addition of water to the C≡N bond; -0.765; -0.257
CC(=O)OC1CCCCC1C#N + O (water) = CC(=O)O (acetic acid) + N#CC1CCCCC1O: hydrolysis of the C(=O)-O bond; 0.142; 0.082
CC(=O)OC1CCCCC1C#N + ClCl (chlorine) = CC(=O)OC1CCC(Cl)CC1C#N + Cl (hydrogen chloride): chlorination of a saturated carbon; -1.321; -1.298
CC(CCC(C)(C)C)C(F)(F)F + C (methane) = CC(C)CCC(C)(C)C + FC(F)F (fluoroform): exchange of groups with methane; 0.442; 0.358
CC(CCC(C)(C)C)C(F)(F)F + C (methane) = CC(F)(F)F + CCCCC(C)(C)C: exchange of groups with methane; 0.137; 0.043
CC(CCC(C)(C)C)C(F)(F)F + ClCl (chlorine) = CC(CCC(C)(C)CCl)C(F)(F)F + Cl (hydrogen chloride): chlorination of a saturated carbon; -1.259; -1.218
CC(CCC(C)(C)C)C(F)(F)F + ClCl (chlorine) = CC(C(Cl)CC(C)(C)C)C(F)(F)F + Cl (hydrogen chloride): chlorination of a saturated carbon; -1.196; -1.137
COc1cccc(CN)n1 + ClCl (chlorine) = COc1cc(Cl)cc(CN)n1 + Cl (hydrogen chloride): chlorination of the aromatic ring; -1.275; -1.254
COc1cccc(CN)n1 + O[N+](=O)[O-] (nitric acid) = COc1cc([N+](=O)[O-])cc(CN)n1 + O (water): nitration of the aromatic ring with nitric acid; -1.197; -1.137
COc1cccc(CN)n1 + ClCl (chlorine) = COc1cccc(C(N)Cl)n1 + Cl (hydrogen chloride): chlorination of a saturated carbon; -1.504; -1.460
COc1cccc(CN)n1 + O[N+](=O)[O-] (nitric acid) = COc1ccc([N+](=O)[O-])c(CN)n1 + O (water): nitration of the aromatic ring with nitric acid; -1.204; -1.121
COc1cccc(CN)n1 + ClCl (chlorine) = NCc1cccc(OCCl)n1 + Cl (hydrogen chloride): chlorination of a saturated carbon; -1.301; -1.270
COc1cccc(CN)n1 + ClCl (chlorine) = COc1ccc(Cl)c(CN)n1 + Cl (hydrogen chloride): chlorination of the aromatic ring; -1.209; -1.194
C#CCCC(=O)CC(=O)O + CN (methylamine) = C#CCCC(=O)CC(=O)NC + O (water): condensation of the acid with methylamine; -0.359; -0.292
C#CCCC(=O)CC(=O)O + CO (methanol) = C#CCCC(=O)CC(=O)OC + O (water): esterification with methanol; -0.227; -0.169
C#CCCC(=O)CC(=O)O + NO (hydroxylamine) = C#CCCC(CC(=O)O)=NO + O (water): oxime formation; -0.517; -0.417
C#CCCC(=O)CC(=O)O + [H][H] (hydrogen) = C=CCCC(=O)CC(=O)O: hydrogenation of the C#C bond to C=C; -1.749; -1.330
C#CCCC(=O)CC(=O)O + C (methane) = C#CCCC(C)=O + CC(=O)O (acetic acid): exchange of groups with methane; -0.022; -0.154
C#CCCC(=O)CC(=O)O + ClCl (chlorine) = C#CCC(Cl)C(=O)CC(=O)O + Cl (hydrogen chloride): chlorination of a saturated carbon; -1.179; -1.132
C#CCCC(=O)CC(=O)O + CN (methylamine) = C#CCCC(CC(=O)O)=NC + O (water): imine formation with methylamine; -0.089; -0.009
C#CCCC(=O)CC(=O)O + C (methane) = C#CCCC=O + CCC(=O)O (propionic acid): exchange of groups with methane; 0.295; 0.196
CC(=O)CC(=O)NO + C#N (hydrogen cyanide) = CC(O)(C#N)CC(=O)NO: addition of hydrogen cyanide to the carbonyl group; -0.504; 0.016
CC(=O)CC(=O)NO + NO (hydroxylamine) = CC(CC(=O)NO)=NO + O (water): oxime formation; -0.497; -0.403
CC(=O)CC(=O)NO + O (water) = CC(=O)CC(=O)O + NO (hydroxylamine): hydrolysis of the C(=O)-N bond; 0.228; 0.164
CC(=O)CC(=O)NO + C (methane) = CC (ethane) + O=CCC(=O)NO: exchange of groups with methane; 0.467; 0.440
CC(=O)CC(=O)NO + CN (methylamine) = CN=C(C)CC(=O)NO + O (water): imine formation with methylamine; -0.079; -0.027
CC(=O)CC(=O)NO + ClCl (chlorine) = CC(=O)C(Cl)C(=O)NO + Cl (hydrogen chloride): chlorination of a saturated carbon; -0.997; -0.976
CC(=O)CC(=O)NO + ClCl (chlorine) = O=C(CCl)CC(=O)NO + Cl (hydrogen chloride): chlorination of a saturated carbon; -1.026; -0.997
CC(=O)CC(=O)NO + [H][H] (hydrogen) = CC(O)CC(=O)NO: hydrogenation of the C=O bond; -0.669; -0.260
CC(C)(C)C1COC(C(=O)O)C1 + CO (methanol) = COC(=O)C1CC(C(C)(C)C)CO1 + O (water): esterification with methanol; -0.159; -0.107
CC(C)(C)C1COC(C(=O)O)C1 + C (methane) = CC1CC(C(C)(C)C)CO1 + O=CO (formic acid): exchange of groups with methane; 0.310; 0.230
CC(C)(C)C1COC(C(=O)O)C1 + ClCl (chlorine) = CC(C)(C)C1CC(C(=O)O)OC1Cl + Cl (hydrogen chloride): chlorination of a saturated carbon; -1.366; -1.318
CC(C)(C)C1COC(C(=O)O)C1 + ClCl (chlorine) = CC(C)(CCl)C1COC(C(=O)O)C1 + Cl (hydrogen chloride): chlorination of a saturated carbon; -1.228; -1.189
CC(C)(C)C1COC(C(=O)O)C1 + CN (methylamine) = CNC(=O)C1CC(C(C)(C)C)CO1 + O (water): condensation of the acid with methylamine; -0.411; -0.391
CC(C)(C)C1COC(C(=O)O)C1 + C (methane) = CC(C)C (isobutane) + CC1COC(C(=O)O)C1: exchange of groups with methane; 0.147; 0.058
CC(C)(C)C1COC(C(=O)O)C1 = CC(C)(C)C1CCOC1 + O=C=O (carbon dioxide): loss of carbon dioxide; -0.193; -0.657